# Computed bond lengths and angles of O/C(=C/c1ccc(Cl)cc1)CC1CC1 (isolated molecules, atoms numbered as in the SMILES, hydrogens last)

bond: length (Å)
O1-C2: 1.367
C2=C3: 1.340
C3-C4: 1.467
C4:C5: 1.400
C5:C6: 1.387
C6:C7: 1.389
C7-Cl8: 1.732
C7:C9: 1.387
C9:C10: 1.390
C2-C11: 1.502
C11-C12: 1.510
C12-C13: 1.513
C13-C14: 1.504
C10:C4: 1.399
C14-C12: 1.496
O1-H15: 0.962
C3-H16: 1.083
C5-H17: 1.082
C6-H18: 1.080
C9-H19: 1.080
C10-H20: 1.081
C11-H21: 1.095
C11-H22: 1.088
C12-H23: 1.082
C13-H24: 1.079
C13-H25: 1.082
C14-H26: 1.080
C14-H27: 1.078

angle: value (degrees)
O1-C2-C3: 117.8
O1-C2-C11: 115.4
C3-C2-C11: 126.8
C2-C3-C4: 126.4
C3-C4-C5: 119.2
C3-C4-C10: 123.0
C5-C4-C10: 117.8
C4-C5-C6: 121.5
C5-C6-C7: 119.2
C6-C7-Cl8: 119.6
C6-C7-C9: 120.8
Cl8-C7-C9: 119.6
C7-C9-C10: 119.3
C9-C10-C4: 121.4